# Computed reaction energies (gas phase, 298.15 K, machine-learned potential, ±3 kJ/mol)

{"reaction": "CCc1cc(Cl)no1 + C -> CC + Cc1cc(Cl)no1", "type": "exchange of groups with methane", "reaction_enthalpy_kj_per_mol": 10, "delta_g_kj_per_mol": 6, "log10_k": -1.0}
{"reaction": "CCc1cc(Cl)no1 + O[N+](=O)[O-] -> CCc1onc(Cl)c1[N+](=O)[O-] + O", "type": "nitration of the aromatic ring with nitric acid", "reaction_enthalpy_kj_per_mol": -94, "delta_g_kj_per_mol": -87, "log10_k": 15.2}
{"reaction": "CCc1cc(Cl)no1 + ClCl -> CC(Cl)c1cc(Cl)no1 + Cl", "type": "chlorination of a saturated carbon", "reaction_enthalpy_kj_per_mol": -112, "delta_g_kj_per_mol": -109, "log10_k": 19.1}
{"reaction": "CCc1cc(Cl)no1 + ClCl -> CCc1onc(Cl)c1Cl + Cl", "type": "chlorination of the aromatic ring", "reaction_enthalpy_kj_per_mol": -103, "delta_g_kj_per_mol": -101, "log10_k": 17.7}
{"reaction": "CCc1cc(NC(C)=O)no1 + O[N+](=O)[O-] -> CCc1onc(NC(C)=O)c1[N+](=O)[O-] + O", "type": "nitration of the aromatic ring with nitric acid", "reaction_enthalpy_kj_per_mol": -104, "delta_g_kj_per_mol": -93, "log10_k": 16.4}
{"reaction": "CCc1cc(NC(C)=O)no1 + ClCl -> CCc1onc(NC(C)=O)c1Cl + Cl", "type": "chlorination of the aromatic ring", "reaction_enthalpy_kj_per_mol": -98, "delta_g_kj_per_mol": -94, "log10_k": 16.4}
{"reaction": "CCc1cc(NC(C)=O)no1 + ClCl -> CC(=O)Nc1cc(C(C)Cl)on1 + Cl", "type": "chlorination of a saturated carbon", "reaction_enthalpy_kj_per_mol": -114, "delta_g_kj_per_mol": -111, "log10_k": 19.4}
{"reaction": "CCc1cc(NC(C)=O)no1 + C -> CC + CCc1cc(NC=O)no1", "type": "exchange of groups with methane", "reaction_enthalpy_kj_per_mol": 38, "delta_g_kj_per_mol": 38, "log10_k": -6.6}